**Proton affinities, computed (gas phase, 298.15 K, machine-learned potential, ±0.6 kcal/mol)**

C=CON(c1nc(Cl)c(C(F)(F)F)s1)C(N)(N)CCO

ion formed,atom,proton affinity (kcal/mol)
C=CON(c1nc(Cl)c(C(F)(F)F)s1)C(N)([NH3+])CCO,N,229.8
C=CON(c1[nH+]c(Cl)c(C(F)(F)F)s1)C(N)(N)CCO,N,225.5

C#CCOc1cccc(C)c1

ion formed,atom,proton affinity (kcal/mol)
C#CC[OH+]c1cccc(C)c1,O,190.0

C#CC(C(=O)COC#N)C(=O)c1ncc(N(C=C)NC(F)(F)F)[nH]1

ion formed,atom,proton affinity (kcal/mol)
C#CC(C(=O)COC#N)C(=O)c1[nH]c(N(C=C)NC(F)(F)F)c[nH+]1,N,218.2
C#CC(C(=O)COC#N)C(=[OH+])c1ncc(N(C=C)NC(F)(F)F)[nH]1,O,209.1
C#CC(C(=O)COC#N)C(=O)c1ncc(N(C=C)[NH2+]C(F)(F)F)[nH]1,N,198.9
C#CC(C(=O)COC#N)C(=O)c1ncc([NH+](C=C)NC(F)(F)F)[nH]1,N,195.2

FC(F)Nc1cc(Cl)cc(C#CC2Oc3nn[nH]c32)c1

ion formed,atom,proton affinity (kcal/mol)
FC(F)Nc1cc(Cl)cc(C#CC2Oc3[nH+]n[nH]c32)c1,N,215.7
FC(F)Nc1cc(Cl)cc(C#CC2Oc3n[nH+][nH]c32)c1,N,204.7
FC(F)[NH2+]c1cc(Cl)cc(C#CC2Oc3nn[nH]c32)c1,N,194.8

CC(C)(C)N1CCC(c2ccccc2)C1

ion formed,atom,proton affinity (kcal/mol)
CC(C)(C)[NH+]1CCC(c2ccccc2)C1,N,239.1

CC(=O)Nc1ncc([N+](=O)[O-])cn1

ion formed,atom,proton affinity (kcal/mol)
CC(=O)Nc1ncc([N+](=O)[O-])c[nH+]1,N,214.4
CC(=[OH+])Nc1ncc([N+](=O)[O-])cn1,O,211.6

CN=C(C)c1ccccc1

ion formed,atom,proton affinity (kcal/mol)
C[NH+]=C(C)c1ccccc1,N,233.9

CC(=O)c1ccnc([N+](=O)[O-])c1

ion formed,atom,proton affinity (kcal/mol)
CC(=O)c1cc[nH+]c([N+](=O)[O-])c1,N,206.5
CC(=[OH+])c1ccnc([N+](=O)[O-])c1,O,186.0